Reaction enthalpies from bond strengths (calculated, gas phase, 298.15 K, bond dissociation enthalpies in kcal/mol, ±0.6 kcal/mol)

C=Cc1cccc(CCc2ccccc2)c1 + ClCl -> C=CCl + Clc1cccc(CCc2ccccc2)c1: ΔH -17.5 kcal/mol
  broken: C-C in C=Cc1cccc(CCc2ccccc2)c1 116.5, Cl-Cl in ClCl 57.8
  formed: C-Cl in C=CCl 94.6, C-Cl in Clc1cccc(CCc2ccccc2)c1 97.2

O=[N+]([O-])c1ccc(C=CCC(F)(F)F)cc1 + Cl -> FC(F)(F)CC=CCl + O=[N+]([O-])c1ccccc1: ΔH 11.7 kcal/mol
  broken: C-C in O=[N+]([O-])c1ccc(C=CCC(F)(F)F)cc1 117.5, Cl-H in Cl 103.0
  formed: C-Cl in FC(F)(F)CC=CCl 95.4, C-H in O=[N+]([O-])c1ccccc1 113.4

CC(=O)CC(CC=O)CCc1ccccc1 + O -> CC(=O)CC(CC=O)CCO + c1ccccc1: ΔH 14.0 kcal/mol
  broken: C-C in CC(=O)CC(CC=O)CCc1ccccc1 103.5, O-H in O 118.6
  formed: C-O in CC(=O)CC(CC=O)CCO 95.5, C-H in c1ccccc1 112.6